Calculated geometry (isolated molecules, Å, at the energy minimum)

55
C19H31N3O2
H -1.9045 2.7048 0.5167
C 1.7360 -0.6707 3.4252
H 2.8069 2.4209 0.4763
O -0.9240 -1.2655 1.8753
C 0.7373 2.1100 0.3892
H -1.3508 3.8132 -2.9293
C -0.2137 -2.1371 1.3905
C 0.6534 2.8127 -0.9749
C -0.4768 -2.7125 0.0144
C -1.1174 1.7876 -2.2444
H -2.5895 3.3557 -1.7629
H -0.5349 -0.7555 -0.8380
H 1.5307 -0.2517 4.4019
H -2.5237 -2.1103 0.0345
H 1.5627 3.4006 -1.1157
N 1.5125 0.1844 2.3169
H 0.2978 -3.0598 -2.6569
C 2.8154 -1.7022 3.3489
H 1.4420 -3.3014 1.5309
C 0.0416 3.0784 1.3481
C 2.4889 0.9804 1.7891
H 0.1002 -3.6355 -0.1125
C -0.2896 -2.1607 -2.4459
H 0.8035 2.2894 -3.0724
N 2.1013 1.7382 0.7017
H -0.3403 4.7716 -1.0243
H -2.3477 -1.5503 -2.5072
O 3.6381 0.9966 2.2005
H -1.7261 -4.4443 -1.7751
H -0.2124 2.6264 2.3065
H 3.3841 -1.7145 2.4320
C -0.6083 3.7236 -0.8923
N 0.9044 -2.5979 2.0046
H 0.8904 0.8931 -2.0016
C -1.1670 3.5125 0.5272
H 3.3689 -1.9242 4.2471
C -0.0012 -1.6906 -1.0256
C -2.2422 -3.4953 -1.5988
H 0.9342 -2.6044 4.1311
H -1.5165 1.1584 -1.4442
H -1.4720 1.3781 -3.1897
C 1.3776 -2.1286 3.2674
H 0.0308 -1.3984 -3.1583
H 0.1360 1.1959 0.3289
H 1.0639 -1.4857 -0.8919
H -1.6626 4.4001 0.9169
H -2.2809 -3.7698 0.5487
C 0.4077 1.8596 -2.1500
H -1.9594 -2.8371 -3.6382
H -3.3087 -3.6904 -1.7186
H 0.5642 0.2277 1.9841
C -1.5353 3.2415 -2.0176
C -1.9596 -3.0209 -0.1774
H 0.7055 3.9266 1.5368
C -1.7710 -2.4726 -2.6275

Structure: O=C(N[C@H]1CC[C@@H]2CCC[C@@H]21)N[C@@H]1C[C@@H]1NC(=O)C1CCCCC1

23
C8H12O3
C 3.2379 0.1158 1.4071
C -0.1212 0.5408 0.5229
H 3.3223 1.0717 1.9066
H -0.3076 0.2828 1.5595
H 1.1539 -1.8878 0.0597
O -4.7447 -0.5175 -0.4598
C 2.2685 -0.1177 0.5208
H 3.9635 -0.6446 1.6601
C -1.1211 0.4467 -0.3556
H 1.5040 1.8454 0.8082
H -3.1734 -0.7772 -1.7667
C -2.4615 0.0019 0.0757
C 2.1058 -1.4221 -0.1988
O 1.3180 1.3171 -1.1866
H -4.5780 -0.6468 0.4842
C -3.5273 -0.0890 -0.9909
C 1.2697 0.9710 0.1900
H -3.6275 0.8968 -1.4583
H -0.9699 0.6973 -1.3968
H 2.2187 1.5825 -1.3841
H 2.1012 -1.2680 -1.2775
H 2.9091 -2.1089 0.0563
O -2.7403 -0.2903 1.2240

Structure: C=C(C)[C@@H](O)/C=C/C(=O)CO

23
C8H12O3
O -2.5104 3.7719 0.3835
H 0.7655 -3.6608 -1.9093
C 0.8382 0.2665 -0.1721
H -0.4830 4.0717 0.5852
O -1.7337 1.2972 0.8004
C -1.1994 3.4593 0.0256
C -0.0610 -0.9332 0.0537
H 2.1835 -3.5910 0.0337
H -0.5437 -2.3776 -2.1526
H -0.9897 -0.3512 1.6212
H -0.9741 -0.7899 -0.5318
C -0.8757 2.0098 0.2991
H 1.2953 -2.9979 1.4513
C 0.4733 1.5531 -0.0624
O -0.3834 -1.0764 1.4280
H -2.8860 2.9560 0.7403
H -1.0263 3.6551 -1.0378
H 1.1941 2.3308 -0.2828
H 2.4682 -1.9633 0.6674
C 0.2626 -2.7738 -1.5502
H 1.8605 0.0608 -0.4685
C 0.6194 -2.1945 -0.4036
C 1.7058 -2.7226 0.4815

Structure: C=C(C)[C@@H](O)/C=C\C(=O)CO

50
C13H27F2N5O2S
C -1.2681 -1.2139 -0.8002
O 3.1342 -1.1211 -4.0130
H -1.7586 2.2218 3.1493
N -1.4370 -2.4726 -0.2031
H 2.7106 -1.8375 -0.1236
C -0.4328 1.1269 -0.8125
H -1.3965 1.4519 -0.4303
H -2.3488 -3.6142 -1.7561
C -0.9105 1.8127 2.5946
O 2.9992 -2.6660 -2.0604
H 0.1302 -3.6587 -1.0446
C -0.1983 -0.2933 1.2916
H 0.9889 0.1057 -2.6172
C -0.0829 4.4242 3.6406
H -2.1720 0.6740 1.2575
H 2.6925 -0.2849 0.4160
H 0.7380 0.1080 1.6561
H -0.5708 1.0784 -1.8930
S 2.3916 -1.7357 -2.9608
H 0.2198 4.9898 1.6565
C -0.2634 -3.3279 -0.0764
C -2.5621 -3.2255 -0.7547
C 0.5963 2.2087 -0.5144
H 0.7232 -1.9544 -4.3957
H 2.5788 0.2768 -1.8367
N 2.1157 -1.1092 0.2540
H 0.2502 3.1162 -1.0324
N 1.1447 -0.8369 -0.7379
H -0.1214 1.5997 3.3208
H -3.4496 -2.6049 -0.7975
C -1.3469 0.4976 1.9465
H -0.3655 3.6684 4.3589
F -2.4661 -0.5666 -0.7317
C 1.7130 -0.3833 -1.9728
H -1.1897 3.1124 0.9163
C -0.1464 -0.2807 -0.2518
C -0.0734 4.1887 2.3295
F -1.0635 -1.3295 -2.1901
H -2.7563 -4.0659 -0.0928
H 1.5653 1.9541 -0.9436
C -0.3977 2.8890 1.6448
H -0.2472 -1.3271 1.6169
H 0.1898 5.3953 4.0270
H -1.7660 -0.1234 2.7392
N 0.7980 2.4328 0.9104
H 0.4587 -2.8328 -2.9979
H 0.5345 -2.8392 0.4686
H 1.5450 3.1009 1.0384
H -0.5721 -4.2134 0.4762
N 1.1454 -2.5154 -3.6686

Structure: C=C[C@@H]1CCC[C@@](N(N)CS(N)(=O)=O)(C(F)(F)N(C)C)CCN1

50
C13H27F2N5O2S
O 4.0822 -1.2533 -2.7443
H -0.8651 -1.2276 -1.4718
N -1.5594 1.6308 1.1559
C 0.5679 -0.3098 -0.1568
H 2.6145 -3.8234 -1.2016
H 1.7734 0.8804 1.1533
H -0.2767 0.7192 2.5034
F 0.5748 -2.7024 0.0207
H 0.7598 -2.0659 -2.1172
H -1.7970 -0.7153 1.6148
H 1.2575 -0.7615 -3.2205
C -1.3943 -1.6783 1.9091
H -2.9945 1.4069 -1.1045
H -1.7735 -1.9047 2.9030
H 0.2820 -3.7221 2.4142
H 0.9549 1.7750 -0.0662
H 3.3981 -2.5281 -0.4956
O 2.7164 -3.0933 -3.7185
C 1.5013 -1.2951 -2.2918
F 2.0967 -1.5944 1.1091
C -1.6757 2.6045 0.0730
C -2.0358 1.9126 -1.2482
H 2.0061 1.1322 -2.3690
H 1.6087 -2.6874 2.9821
H -4.0308 4.7651 1.5356
C -0.2112 1.4344 1.6868
H 0.0551 -2.6546 3.8098
H -1.3522 0.5764 -2.7561
N 2.3671 0.7639 -1.4902
C -3.3304 3.9452 1.4776
H -0.0655 1.4317 -1.9523
C 0.8101 0.9751 0.6517
H -1.7480 -2.4568 1.2258
H 0.1973 2.3674 2.1011
C -1.0089 0.9114 -1.7761
C 0.5366 -2.7465 2.8399
H -2.1906 2.6817 -2.0096
H -3.1935 3.3713 2.3845
N 0.0638 -1.6357 2.0048
C -2.6810 3.6922 0.3427
N 1.6811 -0.4306 -1.1568
H -1.6023 -0.3597 -0.1616
S 3.0144 -2.1996 -2.6473
H -0.7097 3.1097 -0.0668
C -0.7930 -0.3202 -0.8761
H -2.8802 4.3309 -0.5112
H -2.1673 1.8900 1.9174
N 3.3135 -3.1035 -1.3248
H 3.3291 0.5042 -1.6685
C 0.7740 -1.5426 0.7870

Structure: C=C[C@@H]1CCC[C@](N(N)CS(N)(=O)=O)(C(F)(F)N(C)C)CCN1